**Proton affinities (calculated, gas phase, 298.15 K, ±2 kJ/mol)**

CC#CCC(N)=S

ion formed: atom, proton affinity (kJ/mol)
CC#CCC(N)=[SH+]: S, 892.8

COc1cocc1OC(C)=O

COc1cocc1OC(C)=[OH+]: O, 853.6

C#CCC(=O)CC

C#CCC(=[OH+])CC: O, 832.0

CC(=O)c1ccc(B(O)O)o1

CC(=[OH+])c1ccc(B(O)O)o1: O, 875.5
CC(=O)c1ccc(B(O)[OH2+])o1: O, 762.5